## Electron affinities of radicals (computed, isolated molecules, 298.15 K, ±2 kJ/mol)

radical	anion	electron affinity (kJ/mol)
C[C](O)C(=O)OCCN	C[C-](O)C(=O)OCCN	121.6
CC([O])C(=O)OCCN	CC([O-])C(=O)OCCN	259.1
CC(O)C(=O)OCC[NH]	CC(O)C(=O)OCC[NH-]	119.6
CP(C)C1=N[N]C=N1	CP(C)c1nc[n-]n1	313.1
[C]#Cc1cccc2ccc(CO)cc12	[C-]#Cc1cccc2ccc(CO)cc12	323.6
C#Cc1cccc2ccc(C[O])cc12	C#Cc1cccc2ccc(C[O-])cc12	222.0
N[C](CO)C(=O)NCO	N[C-](CO)C(=O)NCO	152.6
NC(CO)C(=O)[N]CO	NC(CO)C(=O)[N-]CO	339.1
NC(CO)C(=O)NC[O]	NC(CO)C(=O)NC[O-]	256.9
[CH2]C(=O)NCCCBr	[CH2-]C(=O)NCCCBr	168.6
CC(=O)[N]CCCBr	CC(=O)[N-]CCCBr	283.6